A relaxed molecule, calculated positions (nm). Atoms in no particular order

atom x y z
O1 0.2519 -0.2711 0.0996
H2 -0.1821 0.3205 -0.0257
H3 -0.4341 0.0461 0.0066
C4 0.1239 0.0666 0.1062
C5 0.2645 -0.3785 0.0086
H6 -0.4125 0.2213 0.0152
Cl7 -0.2624 0.1145 -0.2127
H8 0.3225 -0.3494 -0.0790
H9 0.1192 0.1482 0.1773
H10 0.3169 -0.4571 0.0621
H11 -0.1280 0.2240 0.1113
H12 0.0378 -0.0125 -0.2102
C13 -0.3661 0.1252 0.0369
H14 -0.3498 0.1180 0.1446
C15 -0.1373 0.2249 0.0022
C16 0.0018 0.2121 -0.0602
H17 0.1436 -0.2239 -0.1464
C18 0.1836 -0.0523 0.1440
H19 -0.0069 0.2182 -0.1686
H20 -0.1874 0.0166 -0.0150
C21 -0.2332 0.1134 -0.0345
C22 0.1389 -0.1437 -0.0745
H23 0.2254 -0.0654 0.2427
H24 0.1667 -0.4151 -0.0232
C25 0.0705 0.0838 -0.0220
H26 0.0621 0.2971 -0.0278
C27 0.1913 -0.1584 0.0535
C28 0.0791 -0.0228 -0.1106

Bonds of each atom but hydrogen, with their lengths:
O1: C5 0.1413, C27 0.1360
C4: H9 0.1083, C18 0.1383, C25 0.1399
C5: O1 0.1413, H8 0.1090, H10 0.1086, H24 0.1092
Cl7: C21 0.1806
C13: H3 0.1086, H6 0.1089, H14 0.1092, C21 0.1513
C15: H2 0.1092, H11 0.1095, C16 0.1530, C21 0.1516
C16: C15 0.1530, H19 0.1089, C25 0.1505, H26 0.1091
C18: C4 0.1383, H23 0.1080, C27 0.1397
C21: Cl7 0.1806, C13 0.1513, C15 0.1516, H20 0.1088
C22: H17 0.1078, C27 0.1391, C28 0.1396
C25: C4 0.1399, C16 0.1505, C28 0.1389
C27: O1 0.1360, C18 0.1397, C22 0.1391
C28: H12 0.1083, C22 0.1396, C25 0.1389

Aromatic bonds: C4:C18, C4:C25, C18:C27, C22:C27, C22:C28, C25:C28

SMILES: COc1ccc(CC[C@@H](C)Cl)cc1

Atoms in the order of the SMILES: C5, O1, C27, C18, C4, C25, C16, C15, C21, C13, Cl7, C28, C22